**Computed conformers (gas phase, atoms numbered as in the SMILES, hydrogens last, from a machine-learned potential, ±0.4 kJ/mol)**

**C=CC[C@@H](C=C)C[C@@H](C=C)NC(C)=O**

conformer: shape, ΔE (kJ/mol)
1: C1-C2-C3-C4 -116°; C2-C3-C4-C5 -65°; C3-C4-C5-C6 -125°; C3-C4-C7-C8 160°; C4-C7-C8-C9 169°, 0.0
2: C1-C2-C3-C4 7°; C2-C3-C4-C5 67°; C3-C4-C5-C6 -138°; C3-C4-C7-C8 160°; C4-C7-C8-C9 168°, 1.9
3: C1-C2-C3-C4 111°; C2-C3-C4-C5 -74°; C3-C4-C5-C6 123°; C3-C4-C7-C8 58°; C4-C7-C8-C9 65°, 3.0
4: C1-C2-C3-C4 119°; C2-C3-C4-C5 62°; C3-C4-C5-C6 -119°; C3-C4-C7-C8 62°; C4-C7-C8-C9 60°, 3.3
5: C1-C2-C3-C4 118°; C2-C3-C4-C5 65°; C3-C4-C5-C6 -134°; C3-C4-C7-C8 -58°; C4-C7-C8-C9 166°, 4.5

**C#COC[C@@](O)(S)c1nnno1**

1: C2-O3-C4-C5 174°; O3-C4-C5-O6 -59°; C4-C5-O6-H16 60°; C4-C5-S7-H17 175°; C4-C5-C8-N9 -10°, 0.0
2: C2-O3-C4-C5 175°; O3-C4-C5-O6 69°; C4-C5-O6-H16 -149°; C4-C5-S7-H17 69°; C4-C5-C8-N9 134°; hydrogen bond O6-H···N9 2.23 Å, 0.9
3: C2-O3-C4-C5 -97°; O3-C4-C5-O6 70°; C4-C5-O6-H16 -149°; C4-C5-S7-H17 69°; C4-C5-C8-N9 133°; hydrogen bond O6-H···N9 2.24 Å, 2.1
4: C2-O3-C4-C5 -96°; O3-C4-C5-O6 66°; C4-C5-O6-H16 -154°; C4-C5-S7-H17 -71°; C4-C5-C8-N9 134°, 3.2
5: C2-O3-C4-C5 -180°; O3-C4-C5-O6 -66°; C4-C5-O6-H16 -174°; C4-C5-S7-H17 -53°; C4-C5-C8-N9 141°, 5.9

**CN(C)c1cnc(/N=C/c2nnns2)nn1**

1: C1-N2-C4-C5 169°; N6-C7-N8-C9 6°; N8-C9-C10-N11 -179°, 0.0
2: C1-N2-C4-C5 -169°; N6-C7-N8-C9 152°; N8-C9-C10-N11 178°, 0.9
3: C1-N2-C4-C5 16°; N6-C7-N8-C9 -151°; N8-C9-C10-N11 4°, 23.7
4: C1-N2-C4-C5 -169°; N6-C7-N8-C9 -12°; N8-C9-C10-N11 -6°, 25.4

**C[C@@H]1CC[C@@H]2[C@H](CN[C@@H]3NCCCCC[C@@H]32)C1**

1: C1 on C2 equatorial; C16 on C5 equatorial; C7 on C6 equatorial; C4 on C5 equatorial; C17 on C6 equatorial; N10 on C9 equatorial; C15 on C16 axial, 0.0
2: differs in other angles, 26.4
3: differs in other angles, 27.6
4: differs in other angles, 31.9

**CC(=O)N/C=N/C[C@@H]1CO1**

1: C1-C2-N4-C5 -179°; C2-N4-C5-N6 178°; C5-N6-C7-C8 -112°; N6-C7-C8-C9 148°, 0.0
2: C1-C2-N4-C5 179°; C2-N4-C5-N6 178°; C5-N6-C7-C8 -112°; N6-C7-C8-C9 147°, 0.4
3: C1-C2-N4-C5 180°; C2-N4-C5-N6 -178°; C5-N6-C7-C8 104°; N6-C7-C8-C9 16°, 0.7
4: C1-C2-N4-C5 1°; C2-N4-C5-N6 177°; C5-N6-C7-C8 87°; N6-C7-C8-C9 16°, 3.5
5: C1-C2-N4-C5 -2°; C2-N4-C5-N6 -179°; C5-N6-C7-C8 -104°; N6-C7-C8-C9 147°, 5.2

**CC(=O)N/C=N\C[C@@H]1CO1**

1: C1-C2-N4-C5 171°; C2-N4-C5-N6 174°; C5-N6-C7-C8 83°; N6-C7-C8-C9 6°; hydrogen bond N4-H···O10 2.03 Å, 0.0
2: C1-C2-N4-C5 5°; C2-N4-C5-N6 -172°; C5-N6-C7-C8 -79°; N6-C7-C8-C9 154°; hydrogen bond N4-H···O10 2.01 Å, 4.6
3: C1-C2-N4-C5 -7°; C2-N4-C5-N6 169°; C5-N6-C7-C8 86°; N6-C7-C8-C9 12°; hydrogen bond N4-H···O10 2.18 Å, 8.9